**Conformers (computed, isolated molecules, atoms numbered as in the SMILES, hydrogens last, machine-learned potential, ±0.1 kcal/mol)**

Cc1ccc(N(C)CCC[C@@H]2CCC[C@@H]3CC[C@@H]3O2)[nH]1

| conformer | shape | relative energy (kcal/mol) |
| --- | --- | --- |
| 1 | C4-C5-N6-C7 0°; C5-N6-C8-C9 133°; N6-C8-C9-C10 -59°; C8-C9-C10-C11 -81°; C9-C10-C11-C12 -175°; hydrogen bond N20-H···O19 1.95 Å | 0.00 |
| 2 | C4-C5-N6-C7 -9°; C5-N6-C8-C9 153°; N6-C8-C9-C10 -78°; C8-C9-C10-C11 67°; C9-C10-C11-C12 177° | 0.93 |
| 3 | C4-C5-N6-C7 43°; C5-N6-C8-C9 -57°; N6-C8-C9-C10 -175°; C8-C9-C10-C11 -175°; C9-C10-C11-C12 -175° | 1.02 |
| 4 | C4-C5-N6-C7 4°; C5-N6-C8-C9 67°; N6-C8-C9-C10 -72°; C8-C9-C10-C11 -173°; C9-C10-C11-C12 -177° | 1.13 |
| 5 | C4-C5-N6-C7 16°; C5-N6-C8-C9 -166°; N6-C8-C9-C10 170°; C8-C9-C10-C11 171°; C9-C10-C11-C12 59° | 2.41 |

CC(C)/C=C/C=C/[SiH3]

| conformer | shape | relative energy (kcal/mol) |
| --- | --- | --- |
| 1 | C1-C2-C4-C5 118°; C4-C5-C6-C7 180° | 0.00 |
| 2 | C1-C2-C4-C5 121°; C4-C5-C6-C7 179° | 0.26 |
| 3 | C1-C2-C4-C5 -116°; C4-C5-C6-C7 32° | 3.06 |

CC(C)/C=C/C=C\[SiH3]

| conformer | shape | relative energy (kcal/mol) |
| --- | --- | --- |
| 1 | C1-C2-C4-C5 -119°; C4-C5-C6-C7 -179° | 0.00 |
| 2 | C1-C2-C4-C5 121°; C4-C5-C6-C7 179° | 0.19 |
| 3 | C1-C2-C4-C5 -119°; C4-C5-C6-C7 -39° | 2.39 |

CC(C)/C=C\C=C/[SiH3]

| conformer | shape | relative energy (kcal/mol) |
| --- | --- | --- |
| 1 | C1-C2-C4-C5 -120°; C4-C5-C6-C7 178° | 0.00 |
| 2 | C1-C2-C4-C5 108°; C4-C5-C6-C7 58° | 2.82 |
| 3 | C1-C2-C4-C5 64°; C4-C5-C6-C7 179° | 3.12 |
| 4 | C1-C2-C4-C5 -64°; C4-C5-C6-C7 180° | 3.14 |

N=C(CF)OC[C@@H]1CO1

| conformer | shape | relative energy (kcal/mol) |
| --- | --- | --- |
| 1 | N1-C2-C3-F4 0°; N1-C2-O5-C6 -1°; C2-O5-C6-C7 79°; O5-C6-C7-C8 146° | 0.00 |
| 2 | N1-C2-C3-F4 -1°; N1-C2-O5-C6 -1°; C2-O5-C6-C7 180°; O5-C6-C7-C8 151° | 0.08 |
| 3 | N1-C2-C3-F4 -1°; N1-C2-O5-C6 0°; C2-O5-C6-C7 86°; O5-C6-C7-C8 -104° | 0.39 |
| 4 | N1-C2-C3-F4 3°; N1-C2-O5-C6 3°; C2-O5-C6-C7 178°; O5-C6-C7-C8 18° | 0.78 |

CC(=O)Nc1nccn1CSc1ccccc1

| conformer | shape | relative energy (kcal/mol) |
| --- | --- | --- |
| 1 | C1-C2-N4-C5 -169°; C2-N4-C5-N6 123°; C8-N9-C10-S11 74°; N9-C10-S11-C12 61°; C10-S11-C12-C13 92° | 0.00 |
| 2 | C1-C2-N4-C5 -175°; C2-N4-C5-N6 125°; C8-N9-C10-S11 74°; N9-C10-S11-C12 61°; C10-S11-C12-C13 -86° | 0.04 |
| 3 | C1-C2-N4-C5 16°; C2-N4-C5-N6 48°; C8-N9-C10-S11 74°; N9-C10-S11-C12 60°; C10-S11-C12-C13 -85° | 0.59 |
| 4 | C1-C2-N4-C5 -172°; C2-N4-C5-N6 132°; C8-N9-C10-S11 107°; N9-C10-S11-C12 -62°; C10-S11-C12-C13 84° | 1.50 |